Computed electron affinities of radicals (gas phase, 298.15 K, ±2 kJ/mol)

radical	anion	electron affinity (kJ/mol)
CC(C)(C)CC([O])CN	CC(C)(C)CC([O-])CN	213